Bond strengths of CC(CN)CC[N+](=O)[O-] (computed, gas phase, 298.15 K, ±2 kJ/mol):

bond,radicals formed,bond dissociation enthalpy (kJ/mol)
C-N,[CH2]CC(C)CN + O=[N+][O-],265.1
C-C,C[CH]CC[N+](=O)[O-] + [CH2]N,342.2
C-N,[CH2]C(C)CC[N+](=O)[O-] + [NH2],361.7
C-C,[CH3] + NC[CH]CC[N+](=O)[O-],370.6
C-C,C[CH]CN + [CH2]C[N+](=O)[O-],379.9
C-C,[CH2]C(C)CN + [CH2][N+](=O)[O-],383.8
C-H,CC([CH]N)CC[N+](=O)[O-] + [H],387.0
C-H,CC(CN)C[CH][N+](=O)[O-] + [H],397.4
C-H,C[C](CN)CC[N+](=O)[O-] + [H],403.1
N-H,CC(C[NH])CC[N+](=O)[O-] + [H],415.6
C-H,CC([CH]C[N+](=O)[O-])CN + [H],416.2
C-H,[CH2]C(CN)CC[N+](=O)[O-] + [H],424.1